**Effects of one substituent, calculated (gas phase, 298.15 K, from a machine-learned potential, ±0.5 kcal/mol)**

Addition of hydrogen cyanide to the carbonyl group with C#N

| substituent | molecule | product | reaction enthalpy (kcal/mol) |
| --- | --- | --- | --- |
| hydroxy | O=CC(Cl)CO | N#CC(O)C(Cl)CO | -13.8 |
| 4-chlorophenyl | O=CC(Cl)Cc1ccc(Cl)cc1 | N#CC(O)C(Cl)Cc1ccc(Cl)cc1 | -15.2 |
| amino | NCC(Cl)C=O | N#CC(O)C(Cl)CN | -16.7 |
| chloromethyl | O=CC(Cl)CCCl | N#CC(O)C(Cl)CCCl | -13.5 |
| H | CC(Cl)C=O | CC(Cl)C(O)C#N | -15.1 |
| propynyl | CC#CCC(Cl)C=O | CC#CCC(Cl)C(O)C#N | -16.2 |
| tert-butyl | CC(C)(C)CC(Cl)C=O | CC(C)(C)CC(Cl)C(O)C#N | -14.3 |
| 4-cyanophenyl | N#Cc1ccc(CC(Cl)C=O)cc1 | N#Cc1ccc(CC(Cl)C(O)C#N)cc1 | -15.7 |

Bond dissociation enthalpy

| substituent | molecule | product | bond dissociation enthalpy (kcal/mol) |
| --- | --- | --- | --- |
| ethynyl | C#Cc1ccncc1SC | C#Cc1c[c]ncc1SC + [H] | 107.8 |
| phenyl | CSc1cnccc1-c1ccccc1 | CSc1cn[c]cc1-c1ccccc1 + [H] | 107.6 |
| acetoxy | CSc1cnccc1OC(C)=O | CSc1cn[c]cc1OC(C)=O + [H] | 108.0 |
| methyl | CSc1cnccc1C | CSc1cn[c]cc1C + [H] | 107.1 |
| vinyl | C=Cc1ccncc1SC | C=Cc1c[c]ncc1SC + [H] | 107.6 |
| benzyl | CSc1cnccc1Cc1ccccc1 | CSc1cn[c]cc1Cc1ccccc1 + [H] | 107.4 |
| trifluoromethyl | CSc1cnccc1C(F)(F)F | CSc1cn[c]cc1C(F)(F)F + [H] | 108.2 |
| H | CSc1cccnc1 (3-methylthiopyridine) | CSc1cc[c]nc1 + [H] | 107.8 |
| carbamoyl | CSc1cnccc1C(N)=O | CSc1cn[c]cc1C(N)=O + [H] | 108.2 |
| acetyl | CSc1cnccc1C(C)=O | CSc1cn[c]cc1C(C)=O + [H] | 107.9 |
| fluoro | CSc1cnccc1F | CSc1cn[c]cc1F + [H] | 108.0 |
| hydroxymethyl | CSc1cnccc1CO | CSc1cn[c]cc1CO + [H] | 107.9 |
| mercapto | CSc1cnccc1S | CSc1cn[c]cc1S + [H] | 107.7 |
| tert-butyl | CSc1cnccc1C(C)(C)C | CSc1cn[c]cc1C(C)(C)C + [H] | 107.7 |
| methoxy | COc1ccncc1SC | COc1c[c]ncc1SC + [H] | 107.5 |
| methoxycarbonyl | COC(=O)c1ccncc1SC | COC(=O)c1c[c]ncc1SC + [H] | 107.8 |
| ethyl | CCc1ccncc1SC | CCc1c[c]ncc1SC + [H] | 107.3 |
| methylsulfonyl | CSc1cnccc1S(C)(=O)=O | CSc1cn[c]cc1S(C)(=O)=O + [H] | 108.1 |
| isopropyl | CSc1cnccc1C(C)C | CSc1cn[c]cc1C(C)C + [H] | 107.5 |
| carboxy | CSc1cnccc1C(=O)O | CSc1cn[c]cc1C(=O)O + [H] | 108.2 |

Deprotonation enthalpy

| substituent | molecule | product | deprotonation enthalpy (kcal/mol) |
| --- | --- | --- | --- |
| vinyl | C=CC(CN)CS(C)(=O)=O | C=CC(C[NH-])CS(C)(=O)=O | 374.4 |
| cyclobutyl | CS(=O)(=O)CC(CN)C1CCC1 | CS(=O)(=O)CC(C[NH-])C1CCC1 | 377.4 |
| methylsulfonyl | CS(=O)(=O)CC(CN)S(C)(=O)=O | CS(=O)(=O)CC(C[NH-])S(C)(=O)=O | 368.4 |
| methylthio | CSC(CN)CS(C)(=O)=O | CSC(C[NH-])CS(C)(=O)=O | 374.6 |
| aminomethyl | CS(=O)(=O)CC(CN)CN | CS(=O)(=O)CC(C[NH-])CN | 376.1 |
| H | CS(=O)(=O)CCCN | CS(=O)(=O)CCC[NH-] | 378.6 |
| isopropenyl | C=C(C)C(CN)CS(C)(=O)=O | C=C(C)C(C[NH-])CS(C)(=O)=O | 375.0 |
| methyl | CC(CN)CS(C)(=O)=O | CC(C[NH-])CS(C)(=O)=O | 378.1 |